Electron affinities of radicals, calculated (isolated molecules, 298.15 K, ±0.4 kcal/mol)

radical	anion	electron affinity (kcal/mol)
[O]CC1C=N1	[O-]CC1C=N1	46.4